## Reaction energies (calculated, gas phase, 298.15 K, ±2 kJ/mol)

reaction	type	ΔH (kJ/mol)	Gibbs energy of reaction (kJ/mol)	log10 K
CSCC=CCCO + Br → CSCCC(Br)CCO	addition of hydrogen bromide to the C=C bond	-71.3	-27.8	4.9
CSCC=CCN + ClCl → CSCC=CC(N)Cl + Cl	chlorination of a saturated carbon	-146.2	-142.4	24.9
CSCC=CCO + ClCl → CSC(Cl)C=CCO + Cl	chlorination of a saturated carbon	-116.1	-113.0	19.8